Distorted molecules, calculated positions (Å) and forces (eV/Å, ±0.009). Atoms in the order of the SMILES, hydrogens last

NC/C=N\OC(=O)CC(=O)O

Energy above the relaxed shape: 4.348 eV

19
positions, forces
N -0.244 0.864 2.707 0.767 -6.175 -2.193
C 0.502 1.787 1.753 -3.852 3.023 3.033
C 1.200 1.265 0.648 0.965 -2.744 -6.484
N 0.607 0.734 -0.521 0.629 2.869 5.452
O -0.803 0.973 -0.272 -0.433 -2.482 -2.960
C -1.631 0.016 -1.245 6.186 1.786 2.933
O -2.754 0.072 -1.100 -4.251 -0.047 -0.278
C -0.729 -0.896 -1.993 3.259 -1.269 -0.553
C 0.101 -1.958 -1.158 -0.620 -0.239 4.466
O -0.091 -2.226 0.102 0.859 1.147 -6.168
O 1.141 -2.615 -1.861 -5.769 7.891 -6.653
H -0.958 0.109 2.101 2.243 3.186 1.650
H 0.526 -0.043 2.900 -2.324 3.343 -0.329
H 1.069 2.384 2.454 1.128 -0.327 -0.047
H -0.264 2.666 1.519 1.136 -2.142 -0.341
H 2.322 1.263 0.549 -1.311 -0.083 0.329
H -1.333 -1.479 -2.620 -1.028 -0.851 -1.028
H 0.096 -0.463 -2.656 -1.490 0.078 1.041
H 1.366 -3.091 -1.219 3.904 -6.963 8.130

N#Cc1ccc(/C=C/OCCO)cc1

Energy above the relaxed shape: 2.112 eV

25
positions, forces
N 0.408 5.022 -4.221 0.194 0.274 -0.295
C 0.428 4.102 -3.523 -0.724 -0.203 0.129
C 0.331 3.005 -2.612 1.879 -0.421 1.059
C -0.697 2.049 -2.665 -0.962 1.826 -1.093
C -0.814 1.038 -1.782 0.362 -0.976 0.466
C 0.182 0.861 -0.851 1.412 -1.913 3.153
C 0.132 -0.274 0.186 4.812 0.636 -0.355
C -0.900 -1.009 0.541 0.297 1.141 -0.604
O -0.933 -1.964 1.439 -1.771 -0.888 -0.563
C 0.282 -2.437 2.043 -1.726 1.750 -2.811
C -0.226 -3.499 2.840 4.369 1.414 7.198
O -1.043 -3.032 3.938 0.285 -0.504 -1.104
C 1.295 1.691 -0.748 -0.934 3.542 -3.604
C 1.392 2.861 -1.674 -4.690 -5.299 0.858
H -1.510 2.249 -3.342 0.000 -0.127 -0.400
H -1.570 0.271 -1.789 -0.417 0.315 -0.413
H 1.227 -0.567 0.625 -2.752 0.977 -1.026
H -1.788 -0.709 0.047 -1.445 -0.496 0.202
H 0.935 -2.701 1.234 0.681 -0.508 -0.173
H 0.579 -1.545 2.496 1.438 0.727 1.633
H 0.691 -3.888 3.433 -1.104 0.352 -0.902
H -0.544 -4.308 2.393 -2.307 -3.697 -2.731
H -1.853 -2.763 3.520 -0.604 0.328 -0.002
H 2.090 1.647 -0.074 0.765 -0.721 1.210
H 2.153 3.499 -1.630 2.941 2.471 0.169